# Calculated isomers (gas phase, 298.15 K)

## C7H12BrNO (±0.009 eV)

isomer: enthalpy above the lowest of these (eV)
- C=C(C)C/C(=N\CBr)OC: 0.000
- C=C(C)C/C(=N/CBr)OC: 0.194

## C5H11NO (±0.007 eV)

- C/C(=C/O)N(C)C: 0.000
- C/C(=C\O)N(C)C: 0.171

## C17H18O (±0.012 eV)

- O[C@@H](/C=C/Cc1ccccc1)Cc1ccccc1: 0.000
- O[C@@H](/C=C\Cc1ccccc1)Cc1ccccc1: 0.084

## C5H10BCl (±0.014 eV)

- ClBCC1CCC1: 0.000
- C=C(C)BCCCl: 0.801

## C7H8N2O3S (±0.02 eV)

- CS(=O)(=O)c1cccnc1C(N)=O: 0.000
- CS(=O)(=O)c1ncccc1C(N)=O: 0.038
- CC(=O)c1nccc(S(C)(=O)=O)n1: 0.822
- CC(=O)c1ncc(S(C)(=O)=O)cn1: 0.885
- CC(=O)c1cnc(S(C)(=O)=O)nc1: 0.905

## C7H9NO3 (±0.009 eV)

- O=C(C[C@@H]1CO1)/N=C/[C@@H]1CO1: 0.000
- O=C(C[C@@H]1CO1)/N=C/[C@H]1CO1: 0.001
- O=C(C[C@@H]1CO1)/N=C\[C@H]1CO1: 0.009
- O=C(C[C@@H]1CO1)/N=C\[C@@H]1CO1: 0.042

## C16H29N3OSi (±0.013 eV)

- CCO[C@@H]1C[C@@](Cc2cncnc2)(NC)C[C@H]1[Si](C)(C)C: 0.000
- CCO[C@@H]1C[C@](Cc2cncnc2)(NC)C[C@H]1[Si](C)(C)C: 0.040
- CCO[C@@H]1C[C@@](Cc2cncnc2)(NC)C[C@@H]1[Si](C)(C)C: 0.042
- CCO[C@@H]1C[C@](Cc2cncnc2)(NC)C[C@@H]1[Si](C)(C)C: 0.058

## C7H11NO2 (±0.02 eV)

- CC(=O)/C=C/C=N/CCO: 0.000
- COC(=O)[C@@H]1C[N@@]1C1CC1: 0.935
- OCC/N=C/C=C/[C@@H]1CO1: 1.272